# Conformers, calculated (gas phase, atoms numbered as in the SMILES, hydrogens last, ±0.004 eV)

## C=C(C)c1cccc(CC)c1

conformer: shape | relative energy (eV)
1: C1-C2-C4-C5 -151°; C7-C8-C9-C10 -91° | 0.000
2: C1-C2-C4-C5 -154°; C7-C8-C9-C10 -84° | 0.000
3: C1-C2-C4-C5 -154°; C7-C8-C9-C10 89° | 0.001
4: C1-C2-C4-C5 -26°; C7-C8-C9-C10 95° | 0.001
5: C1-C2-C4-C5 -27°; C7-C8-C9-C10 -82° | 0.003

## C=CCc1cccc(-c2ccc(C#N)cc2)c1

1: C1-C2-C3-C4 1°; C2-C3-C4-C5 -94°; C7-C8-C9-C10 142° | 0.000
2: C1-C2-C3-C4 -119°; C2-C3-C4-C5 -110°; C7-C8-C9-C10 -38° | 0.004
3: C1-C2-C3-C4 -120°; C2-C3-C4-C5 -109°; C7-C8-C9-C10 -142° | 0.009
4: C1-C2-C3-C4 -118°; C2-C3-C4-C5 67°; C7-C8-C9-C10 -141° | 0.010
5: C1-C2-C3-C4 -120°; C2-C3-C4-C5 86°; C7-C8-C9-C10 -38° | 0.017

## C=CCc1cccc(C#N)c1

1: C1-C2-C3-C4 0°; C2-C3-C4-C5 -90° | 0.000
2: C1-C2-C3-C4 119°; C2-C3-C4-C5 -56° | 0.001
3: C1-C2-C3-C4 118°; C2-C3-C4-C5 132° | 0.003
4: C1-C2-C3-C4 -119°; C2-C3-C4-C5 -100° | 0.010